Distorted molecules: calculated positions (Å), relaxed positions (Å), forces (eV/Å, ±0.009) and work on the way back, half of force times distance (eV); atoms in the order of the SMILES, hydrogens last

NCCC(=O)/C=C(/N)O

19
positions, relaxed positions, forces, work
N -0.59 2.78 0.31 -0.60 2.78 0.29 -0.93 1.55 0.40 0.00
C 0.18 2.17 1.35 0.19 2.15 1.34 1.42 -1.04 0.23 0.02
C -0.13 0.65 1.41 -0.12 0.67 1.40 0.99 0.25 -0.52 0.01
C 0.26 -0.08 0.10 0.27 -0.06 0.14 -0.62 0.77 2.10 0.05
O 1.04 0.47 -0.69 1.06 0.49 -0.67 0.48 0.17 -0.69 0.00
C -0.27 -1.36 -0.08 -0.25 -1.36 -0.09 0.59 -0.94 -1.09 0.01
C 0.14 -2.06 -1.21 0.12 -2.04 -1.23 -0.72 -0.10 -0.78 0.01
N -0.31 -3.30 -1.53 -0.30 -3.29 -1.53 1.53 0.32 -1.79 0.01
O 0.93 -1.54 -2.14 0.94 -1.53 -2.11 -0.34 0.09 1.26 0.02
H -0.55 3.82 0.38 -0.53 3.79 0.35 0.03 -1.07 -0.13 0.02
H -0.21 2.52 -0.57 -0.20 2.52 -0.61 0.36 -0.15 -0.99 0.02
H -0.10 2.60 2.30 -0.10 2.60 2.30 0.07 0.11 0.21 0.00
H 1.29 2.28 1.20 1.26 2.29 1.22 -0.92 0.00 0.31 0.02
H -1.18 0.51 1.57 -1.19 0.51 1.58 -0.55 -0.15 0.18 0.00
H 0.43 0.19 2.25 0.42 0.20 2.23 -0.32 0.21 -0.48 0.01
H -0.95 -1.83 0.61 -0.94 -1.81 0.61 -0.09 0.06 0.23 0.00
H -1.06 -3.69 -1.05 -1.08 -3.68 -1.03 -1.07 -0.49 0.77 0.02
H -0.15 -3.62 -2.51 -0.13 -3.62 -2.47 -0.14 0.40 1.25 0.02
H 1.14 -0.63 -1.71 1.18 -0.61 -1.72 0.25 0.01 -0.46 0.01

Sum of the work: 0.24 eV. Energy above the relaxed shape: 0.22 eV

N#C[C@@H](C=O)/C=C\O

13
positions, relaxed positions, forces, work
N 0.20 -2.14 2.35 -0.02 -2.29 2.36 -4.47 -20.33 27.43 2.15
C 0.33 -1.58 1.55 0.16 -1.49 1.54 4.60 21.94 -27.35 0.73
C 0.53 -0.51 0.53 0.38 -0.53 0.47 -2.15 0.75 0.16 0.15
C 0.45 -1.15 -0.82 0.24 -1.19 -0.89 -1.68 1.80 -0.06 0.14
O 0.78 -0.65 -1.85 0.79 -0.73 -1.86 1.51 0.82 -0.93 -0.02
C -0.48 0.85 0.67 -0.63 0.61 0.53 3.29 -6.17 -0.48 0.53
C -0.65 1.71 -0.25 -0.52 1.70 -0.23 17.17 -12.18 -6.31 1.11
O 0.59 2.15 -1.29 0.42 1.95 -1.17 -1.78 -5.35 1.01 0.75
H 1.42 -0.01 0.56 1.40 -0.14 0.54 2.62 0.57 0.70 -0.07
H -0.25 -1.92 -0.92 -0.41 -2.07 -0.96 -0.95 -2.41 0.28 0.25
H -1.34 0.60 1.09 -1.44 0.54 1.23 -3.46 -0.82 2.96 0.40
H -1.12 2.37 -0.19 -1.21 2.52 -0.12 -12.94 17.37 1.00 1.92
H 0.98 1.12 -1.66 0.85 1.13 -1.44 -1.77 4.01 1.58 0.31

Sum of the work: 8.36 eV. Energy above the relaxed shape: 8.04 eV